# Heats of reaction, computed (isolated molecules, 298.15 K, ±0.7 kcal/mol)

reaction	type	reaction enthalpy (kcal/mol)	ΔG (kcal/mol)
N#CCNC(=O)OCS + water, O -> N#CCN + O=C(O)OCS	hydrolysis of the C(=O)-N bond	5.9	4.7
N#CCNC(=O)OCS + methane, C -> hydrogen cyanide, C#N + CCNC(=O)OCS	exchange of groups with methane	4.1	3.5
N#CCNC(=O)OCS + chlorine, ClCl -> N#CC(Cl)NC(=O)OCS + hydrogen chloride, Cl	chlorination of a saturated carbon	-25.2	-24.5
N#CCNC(=O)OCS + chlorine, ClCl -> N#CCNC(=O)OC(S)Cl + hydrogen chloride, Cl	chlorination of a saturated carbon	-24.9	-24.6
N#CCNC(=O)OCS + water, O -> N#CCNC(=O)O + OCS	hydrolysis of the C(=O)-O bond	3.0	1.2
N#CCNC(=O)OCS + water, O -> NC(=O)CNC(=O)OCS	addition of water to the C≡N bond	-22.5	-10.8
N#CCNC(=O)OCS + methane, C -> acetonitrile, CC#N + CNC(=O)OCS	exchange of groups with methane	-1.8	-3.9
N#CCNC(=O)OC[N+](=O)[O-] + chlorine, ClCl -> N#CCNC(=O)OC(Cl)[N+](=O)[O-] + hydrogen chloride, Cl	chlorination of a saturated carbon	-22.5	-21.9
N#CCNC(=O)OC[N+](=O)[O-] + water, O -> NC(=O)CNC(=O)OC[N+](=O)[O-]	addition of water to the C≡N bond	-23.5	-11.6
N#CCNC(=O)OC[N+](=O)[O-] + methane, C -> hydrogen cyanide, C#N + CCNC(=O)OC[N+](=O)[O-]	exchange of groups with methane	3.0	2.5
N#CCNC(=O)OC[N+](=O)[O-] + 3 hydrogen, [H][H] -> N#CCNC(=O)OCN + 2 water, O	reduction of the nitro group with hydrogen	-110.9	-108.0
N#CCNC(=O)OC[N+](=O)[O-] + water, O -> N#CCN + O=C(O)OC[N+](=O)[O-]	hydrolysis of the C(=O)-N bond	6.5	5.3
N#CCNC(=O)OC[N+](=O)[O-] + methane, C -> acetonitrile, CC#N + CNC(=O)OC[N+](=O)[O-]	exchange of groups with methane	-2.8	-4.8
N#CCNC(=O)OC[N+](=O)[O-] + water, O -> N#CCNC(=O)O + O=[N+]([O-])CO	hydrolysis of the C(=O)-O bond	-0.3	-2.2
N#CCNC(=O)OC[N+](=O)[O-] + chlorine, ClCl -> N#CC(Cl)NC(=O)OC[N+](=O)[O-] + hydrogen chloride, Cl	chlorination of a saturated carbon	-24.3	-23.4
N#CCNC(=O)OCc1ccccc1 + methane, C -> hydrogen cyanide, C#N + CCNC(=O)OCc1ccccc1	exchange of groups with methane	4.7	4.1
N#CCNC(=O)OCc1ccccc1 + methane, C -> COC(=O)NCC#N + toluene, Cc1ccccc1	exchange of groups with methane	4.3	0.6
N#CCNC(=O)OCc1ccccc1 + water, O -> N#CCNC(=O)O + benzyl alcohol, OCc1ccccc1	hydrolysis of the C(=O)-O bond	4.3	1.8
N#CCNC(=O)OCc1ccccc1 + chlorine, ClCl -> N#CC(Cl)NC(=O)OCc1ccccc1 + hydrogen chloride, Cl	chlorination of a saturated carbon	-24.2	-23.1
N#CCNC(=O)OCc1ccccc1 + chlorine, ClCl -> N#CCNC(=O)OC(Cl)c1ccccc1 + hydrogen chloride, Cl	chlorination of a saturated carbon	-29.0	-28.5
N#CCNC(=O)OCc1ccccc1 + nitric acid, O[N+](=O)[O-] -> N#CCNC(=O)OCc1ccccc1[N+](=O)[O-] + water, O	nitration of the aromatic ring with nitric acid	-27.5	-25.8
N#CCNC(=O)OCc1ccccc1 + chlorine, ClCl -> N#CCNC(=O)OCc1ccccc1Cl + hydrogen chloride, Cl	chlorination of the aromatic ring	-29.4	-28.5
N#CCNC(=O)OCc1ccccc1 + water, O -> N#CCN + O=C(O)OCc1ccccc1	hydrolysis of the C(=O)-N bond	5.8	4.2
N#CCOC(=O)NCC(N)=O + chlorine, ClCl -> N#CCOC(=O)NC(Cl)C(N)=O + hydrogen chloride, Cl	chlorination of a saturated carbon	-28.3	-27.9
N#CCOC(=O)NCC(N)=O + water, O -> ammonia, N + N#CCOC(=O)NCC(=O)O	hydrolysis of the C(=O)-N bond	1.9	1.4
N#CCOC(=O)NCC(N)=O + methane, C -> acetamide, CC(N)=O + CNC(=O)OCC#N	exchange of groups with methane	4.5	-0.4
N#CCOC(=O)NCC(N)=O + methane, C -> acetonitrile, CC#N + COC(=O)NCC(N)=O	exchange of groups with methane	-2.8	-4.5
N#CCOC(=O)NCC(N)=O + water, O -> N#CCO + NC(=O)CNC(=O)O	hydrolysis of the C(=O)-O bond	1.8	0.1
N#CCOC(=O)NCC(N)=O + water, O -> N#CCOC(=O)O + NCC(N)=O	hydrolysis of the C(=O)-N bond	8.7	6.8
N#CCOC(=O)NCC(N)=O + chlorine, ClCl -> N#CC(Cl)OC(=O)NCC(N)=O + hydrogen chloride, Cl	chlorination of a saturated carbon	-25.1	-25.5
N#CCOC(=O)NCC(N)=O + water, O -> NC(=O)CNC(=O)OCC(N)=O	addition of water to the C≡N bond	-23.7	-11.8
N#CCOC(=O)NCCN + methane, C -> hydrogen cyanide, C#N + CCOC(=O)NCCN	exchange of groups with methane	3.6	2.9
N#CCOC(=O)NCCN + chlorine, ClCl -> N#CCOC(=O)NC(Cl)CN + hydrogen chloride, Cl	chlorination of a saturated carbon	-31.4	-30.5
N#CCOC(=O)NCCN + water, O -> N#CCOC(=O)O + NCCN	hydrolysis of the C(=O)-N bond	11.5	10.3
N#CCOC(=O)NCCN + water, O -> N#CCO + NCCNC(=O)O	hydrolysis of the C(=O)-O bond	2.6	1.0
N#CCOC(=O)NCCN + water, O -> NCCNC(=O)OCC(N)=O	addition of water to the C≡N bond	-22.1	-10.2
N#CCOC(=O)NCCN + chlorine, ClCl -> N#CCOC(=O)NCC(N)Cl + hydrogen chloride, Cl	chlorination of a saturated carbon	-34.5	-33.7
N#CCOC(=O)NCCN + methane, C -> CCNC(=O)OCC#N + methylamine, CN	exchange of groups with methane	6.2	3.8
N#CCOC(=O)NCCO + water, O -> N#CCO + O=C(O)NCCO	hydrolysis of the C(=O)-O bond	2.2	1.2
N#CCOC(=O)NCCO -> C=CNC(=O)OCC#N + water, O	loss of water	6.9	-4.1
N#CCOC(=O)NCCO + water, O -> NC(=O)COC(=O)NCCO	addition of water to the C≡N bond	-21.6	-8.7
N#CCOC(=O)NCCO + chlorine, ClCl -> N#CCOC(=O)NCC(O)Cl + hydrogen chloride, Cl	chlorination of a saturated carbon	-33.8	-32.1
N#CCOC(=O)NCCO + methane, C -> ethanol, CCO + CNC(=O)OCC#N	exchange of groups with methane	5.7	2.7
N#CCOC(=O)NCCO + water, O -> N#CCOC(=O)O + ethanolamine, NCCO	hydrolysis of the C(=O)-N bond	9.5	8.6
N#CCOC(=O)NCCO -> N#CCOC(=O)NCC=O + hydrogen, [H][H]	loss of hydrogen from the alcohol	18.4	9.8
N#CCOC(=O)NCCO + methane, C -> hydrogen cyanide, C#N + CCOC(=O)NCCO	exchange of groups with methane	2.7	2.8
N#CCOC(=O)NCCl + methane, C -> acetonitrile, CC#N + COC(=O)NCCl	exchange of groups with methane	-3.1	-4.7
N#CCOC(=O)NCCl + water, O -> N#CCOC(=O)NCO + hydrogen chloride, Cl	exchange of chlorine for hydroxyl	1.0	1.6
N#CCOC(=O)NCCl + methane, C -> hydrogen cyanide, C#N + CCOC(=O)NCCl	exchange of groups with methane	1.9	1.5
N#CCOC(=O)NCCl + water, O -> NC(=O)COC(=O)NCCl	addition of water to the C≡N bond	-22.5	-10.7
N#CCOC(=O)NCCl + chlorine, ClCl -> N#CCOC(=O)NC(Cl)Cl + hydrogen chloride, Cl	chlorination of a saturated carbon	-24.6	-24.1
N#CCOC(=O)NCCl + water, O -> N#CCO + O=C(O)NCCl	hydrolysis of the C(=O)-O bond	1.7	0.1
N#CCOC(=O)NCCl + water, O -> N#CCOC(=O)O + NCCl	hydrolysis of the C(=O)-N bond	5.2	3.9
N#CCOC(=O)NCCl + chlorine, ClCl -> N#CC(Cl)OC(=O)NCCl + hydrogen chloride, Cl	chlorination of a saturated carbon	-24.3	-23.7
N#CCOC(=O)NC[N+](=O)[O-] + water, O -> N#CCO + O=C(O)NC[N+](=O)[O-]	hydrolysis of the C(=O)-O bond	1.6	-0.2
N#CCOC(=O)NC[N+](=O)[O-] + chlorine, ClCl -> N#CC(Cl)OC(=O)NC[N+](=O)[O-] + hydrogen chloride, Cl	chlorination of a saturated carbon	-23.9	-23.2
N#CCOC(=O)NC[N+](=O)[O-] + water, O -> NC(=O)COC(=O)NC[N+](=O)[O-]	addition of water to the C≡N bond	-23.6	-11.7
N#CCOC(=O)NC[N+](=O)[O-] + methane, C -> hydrogen cyanide, C#N + CCOC(=O)NC[N+](=O)[O-]	exchange of groups with methane	1.3	0.9
N#CCOC(=O)NC[N+](=O)[O-] + 3 hydrogen, [H][H] -> N#CCOC(=O)NCN + 2 water, O	reduction of the nitro group with hydrogen	-107.6	-104.5
N#CCOC(=O)NC[N+](=O)[O-] + water, O -> N#CCOC(=O)O + NC[N+](=O)[O-]	hydrolysis of the C(=O)-N bond	6.9	5.1
N#CCOC(=O)NC[N+](=O)[O-] + chlorine, ClCl -> N#CCOC(=O)NC(Cl)[N+](=O)[O-] + hydrogen chloride, Cl	chlorination of a saturated carbon	-22.5	-22.0
N#CCOC(=O)NC[N+](=O)[O-] + methane, C -> acetonitrile, CC#N + COC(=O)NC[N+](=O)[O-]	exchange of groups with methane	-3.6	-5.1
NC(=O)CNC(=O)OCBr + water, O -> NC(=O)CNC(=O)O + OCBr	hydrolysis of the C(=O)-O bond	0.7	-1.0
NC(=O)CNC(=O)OCBr + water, O -> ammonia, N + O=C(O)CNC(=O)OCBr	hydrolysis of the C(=O)-N bond	2.8	2.4
NC(=O)CNC(=O)OCBr + hydrogen chloride, Cl -> NC(=O)CNC(=O)OCCl + hydrogen bromide, Br	exchange of bromine for chlorine	1.5	1.3
NC(=O)CNC(=O)OCBr + methane, C -> CCNC(=O)OCBr + formamide, NC=O	exchange of groups with methane	10.2	7.0
NC(=O)CNC(=O)OCBr + methane, C -> acetamide, CC(N)=O + CNC(=O)OCBr	exchange of groups with methane	7.0	1.9
NC(=O)CNC(=O)OCBr + ammonia, N -> NCOC(=O)NCC(N)=O + hydrogen bromide, Br	exchange of bromine for amino	-2.2	-2.1
NC(=O)CNC(=O)OCBr + chlorine, ClCl -> NC(=O)CNC(=O)OC(Cl)Br + hydrogen chloride, Cl	chlorination of a saturated carbon	-24.9	-25.3
NC(=O)CNC(=O)OCBr + water, O -> NCC(N)=O + O=C(O)OCBr	hydrolysis of the C(=O)-N bond	8.9	6.9
NC(=O)CNC(=O)OCC(N)=O + water, O -> NC(=O)CNC(=O)O + NC(=O)CO	hydrolysis of the C(=O)-O bond	2.6	0.0
NC(=O)CNC(=O)OCC(N)=O + water, O -> ammonia, N + NC(=O)COC(=O)NCC(=O)O	hydrolysis of the C(=O)-N bond	2.3	2.3
NC(=O)CNC(=O)OCC(N)=O + chlorine, ClCl -> NC(=O)CNC(=O)OC(Cl)C(N)=O + hydrogen chloride, Cl	chlorination of a saturated carbon	-26.3	-25.5
NC(=O)CNC(=O)OCC(N)=O + methane, C -> acetamide, CC(N)=O + CNC(=O)OCC(N)=O	exchange of groups with methane	5.9	1.0
NC(=O)CNC(=O)OCC(N)=O + methane, C -> CCOC(=O)NCC(N)=O + formamide, NC=O	exchange of groups with methane	7.7	4.5
NC(=O)CNC(=O)OCC(N)=O + water, O -> NC(=O)COC(=O)O + NCC(N)=O	hydrolysis of the C(=O)-N bond	9.2	6.4
NC(=O)CNC(=O)OCC(N)=O + chlorine, ClCl -> NC(=O)COC(=O)NC(Cl)C(N)=O + hydrogen chloride, Cl	chlorination of a saturated carbon	-27.0	-26.7
NC(=O)CNC(=O)OCC1CC1 + methane, C -> CCNC(=O)OCC1CC1 + formamide, NC=O	exchange of groups with methane	9.1	6.0
NC(=O)CNC(=O)OCC1CC1 + chlorine, ClCl -> NC(=O)CNC(=O)OC(Cl)C1CC1 + hydrogen chloride, Cl	chlorination of a saturated carbon	-30.8	-30.1
NC(=O)CNC(=O)OCC1CC1 + water, O -> NC(=O)CNC(=O)O + hydroxymethylcyclopropane, OCC1CC1	hydrolysis of the C(=O)-O bond	4.1	2.2
NC(=O)CNC(=O)OCC1CC1 + water, O -> NCC(N)=O + O=C(O)OCC1CC1	hydrolysis of the C(=O)-N bond	8.0	6.0
NC(=O)CNC(=O)OCC1CC1 + water, O -> ammonia, N + O=C(O)CNC(=O)OCC1CC1	hydrolysis of the C(=O)-N bond	2.9	2.6
NC(=O)CNC(=O)OCC1CC1 + chlorine, ClCl -> NC(=O)CNC(=O)OCC1CC1Cl + hydrogen chloride, Cl	chlorination of a saturated carbon	-27.8	-28.1
NC(=O)CNC(=O)OCC1CC1 + hydrogen, [H][H] -> CCCCOC(=O)NCC(N)=O	opening of the three-membered ring with hydrogen	-36.0	-28.1
NC(=O)CNC(=O)OCC1CC1 + methane, C -> acetamide, CC(N)=O + CNC(=O)OCC1CC1	exchange of groups with methane	5.4	0.5
NC(=O)CNC(=O)OCC=O + methane, C -> acetamide, CC(N)=O + CNC(=O)OCC=O	exchange of groups with methane	6.1	1.0
NC(=O)CNC(=O)OCC=O + hydrogen cyanide, C#N -> N#CC(O)COC(=O)NCC(N)=O	addition of hydrogen cyanide to the carbonyl group	-16.2	-4.4
NC(=O)CNC(=O)OCC=O + methane, C -> acetaldehyde, CC=O + COC(=O)NCC(N)=O	exchange of groups with methane	3.1	-0.1
NC(=O)CNC(=O)OCC=O + hydroxylamine, NO -> NC(=O)CNC(=O)OCC=NO + water, O	oxime formation	-12.2	-11.2
NC(=O)CNC(=O)OCC=O + hydrogen peroxide, OO -> NC(=O)CNC(=O)OCC(=O)O + water, O	oxidation of the C(=O)-H group with hydrogen peroxide	-87.4	-86.2
NC(=O)CNC(=O)OCC=O + water, O -> NCC(N)=O + O=CCOC(=O)O	hydrolysis of the C(=O)-N bond	9.7	7.6
NC(=O)CNC(=O)OCC=O + chlorine, ClCl -> NC(=O)C(Cl)NC(=O)OCC=O + hydrogen chloride, Cl	chlorination of a saturated carbon	-27.0	-27.0
NC(=O)CNC(=O)OCC=O + water, O -> ammonia, N + O=CCOC(=O)NCC(=O)O	hydrolysis of the C(=O)-N bond	3.4	2.7